## Enthalpies of isomers (calculated, gas phase, 298.15 K)

### C14H13NO3 (±0.8 kcal/mol)

isomer	enthalpy above the lowest of these (kcal/mol)
C=C/C=C(/C(=O)C1CC1)c1ccc([N+](=O)[O-])cc1	0.0
O=[N+]([O-])c1ccc(/C=C/C=C/C=C/[C@@H]2CO2)cc1	15.9

### C12H22N2O4S3 (±0.3 kcal/mol)

isomer	enthalpy above the lowest of these (kcal/mol)
CS(=O)(=O)[C@@H]1C[C@H](NCC2SCCCS2)NC[C@H]1C(=O)O	0.0
CS(=O)(=O)[C@@H]1C[C@H](NCC2SCCCS2)NC[C@@H]1C(=O)O	0.4
CS(=O)(=O)[C@@H]1C[C@@H](NCC2SCCCS2)NC[C@H]1C(=O)O	2.1
CS(=O)(=O)[C@@H]1C[C@@H](NCC2SCCCS2)NC[C@@H]1C(=O)O	2.1